Heats of reaction, computed (gas phase, 298.15 K, machine-learned potential, ±2 kJ/mol):

reaction                                             type                                                   ΔH (kJ/mol)
O=COCCCl + O ⇌ O=CO + OCCCl                          hydrolysis of the C(=O)-O bond                         8
O=COCCCl + OO ⇌ O=C(O)OCCCl + O                      oxidation of the C(=O)-H group with hydrogen peroxide  -340
CC(=O)OC1COC(O)C1 + ClCl ⇌ CC(=O)OC1COC(O)C1Cl + Cl  chlorination of a saturated carbon                     -112
CC(=O)OC1COC(O)C1 + O ⇌ CC(=O)O + OC1COC(O)C1        hydrolysis of the C(=O)-O bond                         8